**Calculated conformers (gas phase, atoms numbered as in the SMILES, hydrogens last, ±0.1 kcal/mol)**

O=C[C@]1(O)CO[C@@H](F)O1

| conformer | shape | relative energy (kcal/mol) |
| --- | --- | --- |
| 1 | O1-C2-C3-O4 -6°; C2-C3-O4-H11 19°; hydrogen bond O4-H···O1 2.11 Å | 0.00 |
| 2 | O1-C2-C3-O4 130°; C2-C3-O4-H11 173° | 1.79 |
| 3 | O1-C2-C3-O4 116°; C2-C3-O4-H11 61° | 2.66 |

O=S(=O)(Nc1cnc2nncnc2n1)[C@H]1CS[C@H]2CCC[C@H]2C1

| conformer | shape | relative energy (kcal/mol) |
| --- | --- | --- |
| 1 | O1-S2-N4-C5 -56°; S2-N4-C5-C6 30°; O1-S2-C15-C16 175°; S2 on C15 equatorial; C19 on C18 axial; C21 on C22 equatorial | 0.00 |
| 2 | O1-S2-N4-C5 -30°; S2-N4-C5-C6 9°; O1-S2-C15-C16 -71°; S2 on C15 equatorial; C19 on C18 axial; C21 on C22 equatorial | 0.22 |
| 3 | O1-S2-N4-C5 -40°; S2-N4-C5-C6 155°; O1-S2-C15-C16 177°; S2 on C15 equatorial; C19 on C18 axial; C21 on C22 equatorial | 0.45 |
| 4 | O1-S2-N4-C5 141°; S2-N4-C5-C6 23°; O1-S2-C15-C16 172°; S2 on C15 equatorial; C19 on C18 axial; C21 on C22 equatorial | 0.61 |

O=S(=O)(Nc1cnc2nncnc2n1)[C@H]1CS[C@H]2CCC[C@@H]2C1

| conformer | shape | relative energy (kcal/mol) |
| --- | --- | --- |
| 1 | O1-S2-N4-C5 -174°; S2-N4-C5-C6 -33°; O1-S2-C15-C16 -69° | 0.00 |
| 2 | O1-S2-N4-C5 -175°; S2-N4-C5-C6 -35°; O1-S2-C15-C16 -70° | 0.01 |
| 3 | O1-S2-N4-C5 -56°; S2-N4-C5-C6 29°; O1-S2-C15-C16 175° | 0.13 |
| 4 | O1-S2-N4-C5 -42°; S2-N4-C5-C6 158°; O1-S2-C15-C16 180° | 0.41 |

O=S(=O)(Nc1cnc2nncnc2n1)[C@H]1CS[C@@H]2CCC[C@@H]2C1

| conformer | shape | relative energy (kcal/mol) |
| --- | --- | --- |
| 1 | O1-S2-N4-C5 -171°; S2-N4-C5-C6 -37°; O1-S2-C15-C16 -71°; S2 on C15 equatorial; C19 on C18 equatorial; C21 on C22 axial | 0.00 |
| 2 | O1-S2-N4-C5 -57°; S2-N4-C5-C6 31°; O1-S2-C15-C16 172°; S2 on C15 equatorial; C19 on C18 equatorial; C21 on C22 axial | 0.23 |
| 3 | O1-S2-N4-C5 171°; S2-N4-C5-C6 -27°; O1-S2-C15-C16 48°; S2 on C15 equatorial; C19 on C18 equatorial; C21 on C22 axial | 0.46 |
| 4 | O1-S2-N4-C5 172°; S2-N4-C5-C6 -31°; O1-S2-C15-C16 51°; S2 on C15 equatorial; C19 on C18 equatorial; C21 on C22 axial | 0.46 |
| 5 | O1-S2-N4-C5 141°; S2-N4-C5-C6 23°; O1-S2-C15-C16 173°; S2 on C15 equatorial; C19 on C18 equatorial; C21 on C22 axial | 0.92 |

CP(C)[C@H]1CC[C@H]2[C@H](N)CS[C@@H]3CCCC[C@]321

| conformer | shape | relative energy (kcal/mol) |
| --- | --- | --- |
| 1 | C1-P2-C4-C5 161°; C7-C8-N9-H31 65° | 0.00 |
| 2 | C1-P2-C4-C5 -31°; C7-C8-N9-H31 -178° | 0.04 |
| 3 | C1-P2-C4-C5 43°; C7-C8-N9-H31 -178° | 0.94 |
| 4 | C1-P2-C4-C5 52°; C7-C8-N9-H31 -177° | 2.11 |

CP(C)[C@H]1CC[C@H]2[C@H](N)CS[C@@H]3CCCC[C@@]321

| conformer | shape | relative energy (kcal/mol) |
| --- | --- | --- |
| 1 | C1-P2-C4-C5 69°; C7-C8-N9-H31 -179° | 0.00 |
| 2 | C1-P2-C4-C5 -36°; C7-C8-N9-H31 -63° | 2.86 |
| 3 | C1-P2-C4-C5 66°; C7-C8-N9-H31 -64° | 3.40 |
| 4 | C1-P2-C4-C5 -34°; C7-C8-N9-H31 61° | 4.16 |
| 5 | C1-P2-C4-C5 44°; C7-C8-N9-H31 176° | 4.93 |